Electron affinities of radicals, calculated (gas phase, 298.15 K, machine-learned potential, ±3 kJ/mol)

| radical | anion | electron affinity (kJ/mol) |
| --- | --- | --- |
| CSCC=C[CH]C#N | CSCC=C[CH-]C#N | 184 |
| N#CC([NH])(Cc1ccncc1)C1CO1 | N#CC([NH-])(Cc1ccncc1)C1CO1 | 221 |
| O=C1NC(=O)C(CCO)[C]1Oc1ccccc1 | O=C1NC(=O)C(CCO)[C-]1Oc1ccccc1 | 235 |
| [CH2]S(=O)(=O)C(=O)C=CC(O)c1cccs1 | [CH2-]S(=O)(=O)C(=O)C=CC(O)c1cccs1 | 260 |
| C=CNC(=S)[N]P(C)C | C=CNC(=S)[N-]P(C)C | 264 |
| O=C1NC(=O)C(Oc2ccccc2)[C]1CCO | O=C1NC(=O)C(Oc2ccccc2)[C-]1CCO | 273 |
| C=C[N]C(=S)NP(C)C | C=C[N-]C(=S)NP(C)C | 284 |
| CN(C)CC(C)(C[O])c1cc(OC(=O)Oc2ncsn2)ncn1 | CN(C)CC(C)(C[O-])c1cc(OC(=O)Oc2ncsn2)ncn1 | 288 |
| [O]B(O)c1cncc(OC(=O)N2CCC3CCC3C2)c1 | O=C(Oc1cncc(B([O-])O)c1)N1CCC2CCC2C1 | 340 |